Calculated geometry and vibrations (gas phase, Å, at the energy minimum)

C[C@](CS(C)(=O)=O)(OC(=O)C1CCCCCC1)c1noc(N)n1, C14H23N3O5S

46
C[C@](CS(C)(=O)=O)(OC(=O)C1CCCCCC1)c1noc(N)n1
C 1.3765 -3.7459 2.1221
H 1.3396 -4.6032 1.4433
H 2.3372 2.5775 -0.0746
O 0.3267 1.0399 0.2136
H 2.9313 -2.8618 0.9530
H 1.4407 1.0739 -5.9958
C -0.1055 -1.1874 0.8353
C -0.0270 -3.5409 2.6910
H -3.2340 2.1445 2.1025
H -2.0219 -1.5009 1.7297
C -0.4057 -0.0531 -0.1122
N 0.4185 2.3227 -3.2124
C 0.7953 1.6903 -2.0566
H 2.0560 -4.0238 2.9304
H -0.0525 -2.6570 3.3357
H 2.2067 -1.7615 2.1021
H 1.5010 3.9538 -0.8144
O -3.0636 4.0359 0.1341
H -1.6995 1.2818 1.8033
C -1.1023 -3.4422 1.6063
C 1.1142 -1.9504 0.2775
C 1.3890 3.1058 -0.1403
H -3.0253 1.2211 0.5874
H 1.0895 3.4672 0.8380
N 1.6335 0.7055 -2.1927
H -0.9157 3.7620 -1.3851
H -0.2548 -4.3921 3.3345
H 1.7292 -1.2576 -0.2992
H 0.3878 2.4013 -5.8064
C 1.9764 -2.5542 1.3839
O -1.1593 -0.0896 -1.0508
H -2.0504 -3.8191 1.9924
H 0.7741 -2.7188 -0.4211
C -2.5247 1.8178 1.3451
H -1.8838 -2.1217 0.0999
C 1.0850 1.6402 -4.0981
C -1.0359 2.8209 -0.8484
H 0.2064 -0.7303 1.7764
C 0.3365 2.1566 -0.6965
O 1.8314 0.6591 -3.5975
N 1.1368 1.8474 -5.4328
H -0.8249 -4.1135 0.7900
S -1.9248 3.3120 0.6186
H -1.7185 2.1960 -1.4179
C -1.3560 -2.0404 1.0507
O -1.0334 3.9321 1.5559

Frequencies (harmonic, cm-1): 20, 26, 33, 38, 57, 70, 84, 105, 138, 164, 166, 173, 191, 225, 238, 240, 250, 261, 270, 282, 293, 299, 322, 340, 352, 365, 373, 381, 399, 438, 466, 469, 474, 488, 505, 520, 555, 701, 708, 717, 731, 751, 758, 776, 780, 792, 821, 848, 856, 873, 894, 902, 909, 924, 963, 975, 980, 987, 1015, 1017, 1023, 1042, 1046, 1061, 1080, 1092, 1119, 1136, 1156, 1168, 1176, 1186, 1210, 1223, 1228, 1238, 1275, 1286, 1306, 1316, 1318, 1340, 1351, 1364, 1373, 1378, 1382, 1388, 1395, 1397, 1406, 1417, 1428, 1436, 1449, 1459, 1473, 1489, 1492, 1494, 1500, 1501, 1502, 1507, 1515, 1577, 1614, 1694, 1790, 3015, 3018, 3019, 3024, 3030, 3036, 3054, 3058, 3062, 3064, 3068, 3073, 3076, 3086, 3087, 3092, 3140, 3156, 3166, 3174, 3182, 3606, 3725
Zero-point energy: 1002 kJ/mol
Entropy at 298.15 K (vibrations below 60 cm^-1 counted as 60): 663.2 J/(mol K)
Rotational constants (GHz): 0.277, 0.182, 0.127

Cl[C@H]1CC[C@H](c2ccccc2)C1, C11H13Cl

25
Cl[C@H]1CC[C@H](c2ccccc2)C1
C 1.4285 0.1553 1.1135
C 1.0175 1.1599 -1.0909
H 0.7772 2.6960 0.4273
C -3.1399 -1.7362 -0.0793
H 1.5087 -0.9229 -0.7497
H -2.2721 -3.5935 -0.7105
H -4.1447 -2.1291 -0.0197
H 0.0677 1.4817 -1.5131
C 0.8713 -0.1674 -0.2915
H 2.2079 2.9481 -0.5752
H 1.7100 1.0128 -1.9172
C -2.8906 -0.4017 0.2295
C -0.7950 -2.0456 -0.5436
C 2.3411 1.3508 0.9112
C -1.5988 0.1014 0.1522
C 1.5859 2.1896 -0.1062
H -3.7029 0.2459 0.5290
Cl 3.9158 0.8167 0.2160
H 2.5919 1.8767 1.8271
H -1.4183 1.1422 0.3938
H 0.0206 -2.6892 -0.8479
H 1.9264 -0.6918 1.5791
C -0.5316 -0.7130 -0.2358
H 0.6117 0.4697 1.7682
C -2.0885 -2.5565 -0.4664

Frequencies (harmonic, cm-1): 36, 43, 88, 145, 212, 270, 328, 346, 380, 411, 536, 558, 622, 631, 646, 712, 720, 772, 799, 840, 858, 916, 928, 932, 953, 968, 987, 1004, 1017, 1027, 1051, 1072, 1086, 1102, 1168, 1174, 1188, 1200, 1214, 1235, 1279, 1292, 1308, 1316, 1333, 1345, 1350, 1353, 1389, 1479, 1488, 1491, 1508, 1533, 1632, 1653, 3035, 3042, 3069, 3076, 3116, 3123, 3127, 3129, 3160, 3172, 3186, 3194, 3208
Zero-point energy: 560 kJ/mol
Entropy at 298.15 K (vibrations below 60 cm^-1 counted as 60): 424.8 J/(mol K)
Rotational constants (GHz): 2.333, 0.401, 0.373

Cl[C@H]1CC[C@@H](c2ccccc2)C1, C11H13Cl

25
Cl[C@H]1CC[C@@H](c2ccccc2)C1
C -0.5421 -0.4466 0.6004
H 1.5824 0.3243 -0.9187
H 1.6177 1.9483 -2.7683
C -1.6916 1.1712 -0.9541
H -0.4684 3.0834 -3.4725
Cl 2.7036 -1.8325 0.7810
C 0.6660 0.8189 -1.2176
C 1.0291 -2.2029 1.3458
H 1.1890 0.5277 1.4729
C 0.6732 -1.2874 2.5079
H 0.4597 -1.8970 -0.7324
H -0.7956 -2.5937 0.2771
H -0.2648 0.6992 2.4531
H -1.5783 -0.5578 0.9262
H -0.1975 -1.7130 3.0149
C -1.6755 2.0879 -2.0025
C 0.0101 -1.8591 0.2564
H 1.0519 -3.2565 1.6036
C -0.5253 0.5275 -0.5476
C 0.6868 1.7334 -2.2624
C -0.4854 2.3722 -2.6589
C 0.2896 0.0143 1.8141
H -2.5917 2.5763 -2.3039
H -2.6223 0.9533 -0.4452
H 1.4795 -1.1913 3.2309

Frequencies (harmonic, cm-1): 42, 45, 109, 162, 231, 298, 306, 355, 361, 412, 531, 538, 614, 627, 647, 710, 716, 770, 785, 862, 867, 917, 929, 938, 939, 983, 991, 1006, 1017, 1021, 1052, 1064, 1101, 1104, 1167, 1170, 1176, 1202, 1225, 1238, 1278, 1293, 1305, 1316, 1338, 1346, 1350, 1356, 1394, 1482, 1487, 1493, 1505, 1534, 1632, 1654, 3033, 3041, 3063, 3064, 3116, 3123, 3126, 3133, 3166, 3168, 3184, 3194, 3206
Zero-point energy: 560 kJ/mol
Entropy at 298.15 K (vibrations below 60 cm^-1 counted as 60): 421.6 J/(mol K)
Rotational constants (GHz): 1.754, 0.482, 0.418

CO[C@H]1C[C@H]2C[C@H](C)C[C@H](SC)[C@@H]2C1, C12H22OS

36
CO[C@H]1C[C@H]2C[C@H](C)C[C@H](SC)[C@@H]2C1
H 0.4579 -1.9090 -1.3330
H -1.1471 -1.0997 0.2541
H -2.1698 0.8478 1.7544
C 0.7378 -1.0616 -0.7007
H -0.3039 -0.5781 2.4976
H -4.0635 0.1317 -2.0457
O -3.5524 0.5714 -0.0746
C 0.4145 0.1182 2.0518
C 3.1133 -1.0309 -2.1427
S 1.7164 0.0412 -1.7749
C 1.4698 -1.6125 0.5325
H 3.0790 0.8807 2.3827
C -4.4513 0.6362 -1.1567
H 2.4179 -2.0681 0.2414
H 2.6789 1.0252 0.6675
H 2.7684 -2.0073 -2.4802
C -1.5889 1.3922 1.0075
H 1.9671 -1.2565 2.5579
C -0.2241 0.7295 0.8183
H -5.3664 0.1414 -0.8435
H 0.6297 0.8803 2.8050
C -1.3873 0.4099 -1.2333
H 0.8425 -2.4304 0.9031
C -0.5194 -0.3399 -0.2307
H -1.9371 -0.2410 -1.9124
H 0.4663 1.4531 0.3720
H 3.7791 -0.2338 1.2111
H 3.7726 -1.1473 -1.2856
H -1.5195 2.4295 1.3302
C -2.3261 1.2408 -0.3379
C 2.8746 0.3188 1.4706
H -4.6751 1.6755 -1.4177
C 1.7037 -0.6357 1.6967
H -2.5543 2.2093 -0.7949
H 3.6663 -0.5563 -2.9497
H -0.7697 1.0753 -1.8400

Frequencies (harmonic, cm-1): 28, 48, 87, 109, 126, 141, 161, 186, 218, 225, 240, 265, 300, 307, 333, 375, 395, 404, 474, 514, 525, 583, 649, 684, 739, 749, 792, 828, 832, 894, 903, 930, 953, 973, 977, 987, 990, 1013, 1027, 1049, 1080, 1098, 1112, 1123, 1132, 1148, 1158, 1182, 1186, 1202, 1239, 1246, 1262, 1265, 1277, 1314, 1315, 1326, 1329, 1340, 1353, 1358, 1374, 1383, 1389, 1395, 1403, 1412, 1419, 1472, 1478, 1482, 1484, 1489, 1494, 1497, 1502, 1506, 1512, 1518, 2986, 2996, 3003, 3007, 3008, 3020, 3022, 3027, 3033, 3039, 3050, 3052, 3055, 3060, 3071, 3096, 3105, 3111, 3124, 3134, 3135, 3142
Zero-point energy: 853 kJ/mol
Entropy at 298.15 K (vibrations below 60 cm^-1 counted as 60): 508.8 J/(mol K)
Rotational constants (GHz): 1.008, 0.398, 0.323

CO[C@H]1C[C@H]2C[C@@H](C)C[C@@H](SC)[C@H]2C1, C12H22OS

36
CO[C@H]1C[C@H]2C[C@@H](C)C[C@@H](SC)[C@H]2C1
C -0.2965 -0.2632 -2.3452
C 3.2011 0.0074 2.0671
H 0.0969 2.9221 1.0635
C 0.6780 2.1826 0.5099
C 0.4984 -0.8980 -3.4761
C 0.5455 0.7487 -1.5773
H 0.8363 -0.8962 0.8753
H -1.4367 -2.0526 -1.9210
H 2.7347 -0.9800 2.1244
C -0.2349 1.4163 -0.4477
H 1.4963 2.7005 0.0108
H 0.9236 1.5178 -2.2557
C -0.8774 0.3797 0.4906
H -3.7077 -1.8947 2.6185
H 3.1714 0.4632 3.0623
H -1.5850 0.9182 1.1291
H 1.3685 -1.4235 -3.0781
H -0.1044 -1.6180 -4.0301
H 0.0281 -1.8809 -0.9696
H -2.6018 -0.5144 2.6279
O 2.5672 0.8342 1.1190
C 0.2914 -0.0882 1.3659
H -0.9990 2.0660 -0.8827
S -2.2042 -2.0673 0.8110
H -1.1602 0.2598 -2.7738
H -0.0429 -0.4684 2.3298
C -3.2098 -1.1569 1.9940
C -0.8203 -1.3279 -1.3849
H 1.4245 0.2421 -1.1666
H 4.2358 -0.1069 1.7572
H 0.8561 -0.1431 -4.1764
H -3.9647 -0.5621 1.4823
H 1.2398 1.5200 2.5121
H -2.5361 -0.2597 -0.6954
C -1.6403 -0.7108 -0.2564
C 1.2283 1.1341 1.4864

Frequencies (harmonic, cm-1): 43, 64, 83, 116, 125, 148, 163, 188, 215, 233, 236, 246, 279, 312, 338, 386, 408, 428, 447, 461, 480, 597, 613, 736, 740, 793, 814, 821, 877, 888, 897, 931, 955, 971, 975, 987, 988, 1009, 1018, 1041, 1070, 1108, 1115, 1118, 1140, 1157, 1167, 1184, 1187, 1206, 1225, 1238, 1249, 1264, 1287, 1291, 1309, 1318, 1333, 1345, 1355, 1356, 1360, 1382, 1390, 1398, 1404, 1412, 1415, 1475, 1478, 1480, 1488, 1489, 1492, 1501, 1503, 1506, 1509, 1519, 2992, 2993, 2995, 3007, 3018, 3022, 3023, 3027, 3034, 3038, 3050, 3053, 3060, 3067, 3072, 3100, 3107, 3108, 3110, 3121, 3137, 3141
Zero-point energy: 853 kJ/mol
Entropy at 298.15 K (vibrations below 60 cm^-1 counted as 60): 509.1 J/(mol K)
Rotational constants (GHz): 0.675, 0.492, 0.357

COc1ccc(CC(=O)C(=O)CN(C)C)cc1, C13H17NO3

34
COc1ccc(CC(=O)C(=O)CN(C)C)cc1
H -1.2889 1.4168 -2.9112
H -3.8532 0.3644 1.3234
H -4.6597 -0.4885 2.6574
H 2.9359 1.4319 1.5722
O 2.9940 1.7231 -0.9390
H 1.6329 -1.8812 2.0298
H 0.4029 2.0863 1.0266
H 2.1127 0.4893 -3.0747
C 0.1710 1.0917 1.3859
O 2.7261 -1.6272 -0.8885
H 3.2760 -0.3025 1.3800
C 2.6688 0.6961 -0.3894
C 1.5646 -0.2641 -2.5079
C -1.4582 -0.5039 2.1505
C 1.1885 0.1523 1.5051
H -0.1419 -1.2506 -0.7648
H 1.4956 -1.1881 -3.0968
C 2.3409 -0.5370 -1.2436
C 0.8581 -1.1305 1.9473
H -1.5321 -0.2972 -1.2719
H -0.8410 -1.5077 -2.3784
O -2.7087 -0.9199 2.4842
H 0.3040 1.7872 -3.5801
H -0.5553 0.3161 -4.0924
C -0.3466 0.9831 -3.2423
C -0.4477 -1.4589 2.2708
C -3.7531 0.0248 2.3559
C -1.1480 0.7792 1.7074
H -1.9110 1.5351 1.6040
H -0.7079 -2.4488 2.6161
C 2.6002 0.5078 1.1054
C -0.6041 -0.7511 -1.6153
N 0.2744 0.2859 -2.1314
H -3.5891 0.8862 3.0056

Frequencies (harmonic, cm-1): 30, 39, 47, 58, 73, 78, 95, 138, 150, 206, 237, 248, 253, 270, 312, 320, 356, 373, 393, 399, 421, 426, 489, 504, 535, 555, 571, 645, 698, 714, 739, 790, 825, 842, 855, 883, 938, 952, 976, 990, 1032, 1066, 1073, 1082, 1084, 1123, 1129, 1164, 1182, 1192, 1199, 1207, 1213, 1225, 1288, 1297, 1303, 1309, 1323, 1336, 1353, 1383, 1446, 1455, 1464, 1465, 1480, 1484, 1489, 1503, 1504, 1506, 1517, 1517, 1555, 1629, 1662, 1761, 1770, 2948, 2952, 2984, 3021, 3065, 3079, 3082, 3089, 3093, 3126, 3127, 3128, 3158, 3176, 3183, 3208, 3219
Zero-point energy: 741 kJ/mol
Entropy at 298.15 K (vibrations below 60 cm^-1 counted as 60): 561.8 J/(mol K)
Rotational constants (GHz): 0.708, 0.327, 0.277